Binding of pairs of molecules (computed, gas phase, best geometry found, against the relaxed molecules far apart, machine-learned potential, ±0.4 kJ/mol)

pair                   binding energy (kJ/mol)
Cl[C@@H]1C=N1 with Cl  20
FC(F)C=S with N        16
C#CCCCCl with C        6